Bonds broken and formed, computed (isolated molecules, 298.15 K, bond dissociation enthalpies in kJ/mol, ±2 kJ/mol)

CC(=O)OC1CCCC1C + O (water) -> CC(=O)O (acetic acid) + CC1CCCC1O; broken C-O in CC(=O)OC1CCCC1C 417.2, O-H in O (water) 496.4; formed C-O in CC(=O)O (acetic acid) 457.5, O-H in CC1CCCC1O 436.4; ΔH 913.6 - 893.9 = 19.7 kJ/mol

CC(=O)OC1CCCC1C(C)=O + BrBr (bromine) -> CC(=O)OC1CCCC1Br + CC(=O)Br; broken C-C in CC(=O)OC1CCCC1C(C)=O 345.2, Br-Br in BrBr (bromine) 192.5; formed C-Br in CC(=O)OC1CCCC1Br 291.6, C-Br in CC(=O)Br 290.0; ΔH 537.7 - 581.6 = -43.9 kJ/mol